Computed effects of one substituent (gas phase, 298.15 K, from a machine-learned potential, ±0.02 eV)

**Bond dissociation enthalpy**

| substituent | molecule | product | bond dissociation enthalpy (eV) |
| --- | --- | --- | --- |
| fluoro | CN(C)COc1cccc(F)c1 | CN(C)COc1c[c]cc(F)c1 + [H] | 4.892 |
| mercapto | CN(C)COc1cccc(S)c1 | CN(C)COc1c[c]cc(S)c1 + [H] | 4.871 |
| bromo | CN(C)COc1cccc(Br)c1 | CN(C)COc1c[c]cc(Br)c1 + [H] | 4.882 |
| cyclopropyl | CN(C)COc1cccc(C2CC2)c1 | CN(C)COc1c[c]cc(C2CC2)c1 + [H] | 4.825 |
| formyl | CN(C)COc1cccc(C=O)c1 | CN(C)COc1c[c]cc(C=O)c1 + [H] | 4.893 |
| phenyl | CN(C)COc1cccc(-c2ccccc2)c1 | CN(C)COc1c[c]cc(-c2ccccc2)c1 + [H] | 4.874 |
| methoxycarbonyl | COC(=O)c1cccc(OCN(C)C)c1 | COC(=O)c1c[c]cc(OCN(C)C)c1 + [H] | 4.891 |
| carboxy | CN(C)COc1cccc(C(=O)O)c1 | CN(C)COc1c[c]cc(C(=O)O)c1 + [H] | 4.895 |
| vinyl | C=Cc1cccc(OCN(C)C)c1 | C=Cc1c[c]cc(OCN(C)C)c1 + [H] | 4.882 |
| tert-butyl | CN(C)COc1cccc(C(C)(C)C)c1 | CN(C)COc1c[c]cc(C(C)(C)C)c1 + [H] | 4.861 |
| ethyl | CCc1cccc(OCN(C)C)c1 | CCc1c[c]cc(OCN(C)C)c1 + [H] | 4.866 |
| methoxy | COc1cccc(OCN(C)C)c1 | COc1c[c]cc(OCN(C)C)c1 + [H] | 4.872 |
| acetyl | CC(=O)c1cccc(OCN(C)C)c1 | CC(=O)c1c[c]cc(OCN(C)C)c1 + [H] | 4.888 |
| hydroxymethyl | CN(C)COc1cccc(CO)c1 | CN(C)COc1c[c]cc(CO)c1 + [H] | 4.878 |
| nitro | CN(C)COc1cccc([N+](=O)[O-])c1 | CN(C)COc1c[c]cc([N+](=O)[O-])c1 + [H] | 4.912 |
| acetamido | CC(=O)Nc1cccc(OCN(C)C)c1 | CC(=O)Nc1c[c]cc(OCN(C)C)c1 + [H] | 4.886 |
| carbamoyl | CN(C)COc1cccc(C(N)=O)c1 | CN(C)COc1c[c]cc(C(N)=O)c1 + [H] | 4.887 |
| acetoxy | CC(=O)Oc1cccc(OCN(C)C)c1 | CC(=O)Oc1c[c]cc(OCN(C)C)c1 + [H] | 4.893 |
| amino | CN(C)COc1cccc(N)c1 | CN(C)COc1c[c]cc(N)c1 + [H] | 4.868 |
| trifluoromethyl | CN(C)COc1cccc(C(F)(F)F)c1 | CN(C)COc1c[c]cc(C(F)(F)F)c1 + [H] | 4.904 |
| ethynyl | C#Cc1cccc(OCN(C)C)c1 | C#Cc1c[c]cc(OCN(C)C)c1 + [H] | 4.890 |
| aminomethyl | CN(C)COc1cccc(CN)c1 | CN(C)COc1c[c]cc(CN)c1 + [H] | 4.872 |
| methyl | Cc1cccc(OCN(C)C)c1 | Cc1c[c]cc(OCN(C)C)c1 + [H] | 4.867 |
| benzyl | CN(C)COc1cccc(Cc2ccccc2)c1 | CN(C)COc1c[c]cc(Cc2ccccc2)c1 + [H] | 4.871 |
| methylsulfonyl | CN(C)COc1cccc(S(C)(=O)=O)c1 | CN(C)COc1c[c]cc(S(C)(=O)=O)c1 + [H] | 4.898 |
| cyano | CN(C)COc1cccc(C#N)c1 | CN(C)COc1c[c]cc(C#N)c1 + [H] | 4.909 |
| chloro | CN(C)COc1cccc(Cl)c1 | CN(C)COc1c[c]cc(Cl)c1 + [H] | 4.887 |
| isopropyl | CC(C)c1cccc(OCN(C)C)c1 | CC(C)c1c[c]cc(OCN(C)C)c1 + [H] | 4.862 |
| H | CN(C)COc1ccccc1 | CN(C)COc1c[c]ccc1 + [H] | 4.871 |
| hydroxy | CN(C)COc1cccc(O)c1 | CN(C)COc1c[c]cc(O)c1 + [H] | 4.881 |
| dimethylamino | CN(C)COc1cccc(N(C)C)c1 | CN(C)COc1c[c]cc(N(C)C)c1 + [H] | 4.857 |
| methylthio | CSc1cccc(OCN(C)C)c1 | CSc1c[c]cc(OCN(C)C)c1 + [H] | 4.825 |

| substituent | molecule | product | bond dissociation enthalpy (eV) |
| --- | --- | --- | --- |
| carbamoyl | C=C(C)C(CC(N)=O)N=O | C=C(C)[C](CC(N)=O)N=O + [H] | 2.743 |
| dimethylphosphino | C=C(C)C(CP(C)C)N=O | C=C(C)[C](CP(C)C)N=O + [H] | 2.719 |
| methoxymethyl | C=C(C)C(CCOC)N=O | C=C(C)[C](CCOC)N=O + [H] | 2.931 |
| 4-cyanophenyl | C=C(C)C(Cc1ccc(C#N)cc1)N=O | C=C(C)[C](Cc1ccc(C#N)cc1)N=O + [H] | 2.887 |
| fluoromethyl | C=C(C)C(CCF)N=O | C=C(C)[C](CCF)N=O + [H] | 2.903 |
| dimethylamino | C=C(C)C(CN(C)C)N=O | C=C(C)[C](CN(C)C)N=O + [H] | 2.852 |
| H | C=C(C)C(C)N=O | C=C(C)[C](C)N=O + [H] | 2.805 |

**Hydrogenation of the C#C bond to C=C with [H][H]**

| substituent | molecule | product | reaction enthalpy (eV) |
| --- | --- | --- | --- |
| methoxycarbonyl | CCC#CCC(=O)OC | CCC=CCC(=O)OC | -1.759 |
| methylthio | CCC#CCSC | CCC=CCSC | -1.761 |
| carbamoyl | CCC#CCC(N)=O | CCC=CCC(N)=O | -1.663 |
| amino | CCC#CCN | CCC=CCN | -1.704 |
| phenyl | CCC#CCc1ccccc1 | CCC=CCc1ccccc1 | -1.731 |
| cyano | CCC#CCC#N | CCC=CCC#N | -1.834 |
| acetoxy | CCC#CCOC(C)=O | CCC=CCOC(C)=O | -1.789 |
| chloro | CCC#CCCl | CCC=CCCl | -1.806 |
| hydroxymethyl | CCC#CCCO | CCC=CCCO | -1.672 |
| carboxy | CCC#CCC(=O)O | CCC=CCC(=O)O | -1.762 |
| hydroxy | CCC#CCO | CCC=CCO | -1.763 |
| isopropyl | CCC#CCC(C)C | CCC=CCC(C)C | -1.655 |
| acetamido | CCC#CCNC(C)=O | CCC=CCNC(C)=O | -1.745 |
| methoxy | CCC#CCOC | CCC=CCOC | -1.747 |
| cyclopropyl | CCC#CCC1CC1 | CCC=CCC1CC1 | -1.669 |
| methyl | CCC#CCC | CCC=CCC | -1.669 |
| formyl | CCC#CCC=O | CCC=CCC=O | -1.706 |
| bromo | CCC#CCBr | CCC=CCBr | -1.799 |
| trifluoromethyl | CCC#CCC(F)(F)F | CCC=CCC(F)(F)F | -1.764 |
| methylsulfonyl | CCC#CCS(C)(=O)=O | CCC=CCS(C)(=O)=O | -1.788 |
| ethyl | CCC#CCCC | CCC=CCCC | -1.659 |
| fluoro | CCC#CCF | CCC=CCF | -1.793 |
| acetyl | CCC#CCC(C)=O | CCC=CCC(C)=O | -1.694 |
| aminomethyl | CCC#CCCN | CCC=CCCN | -1.659 |
| dimethylamino | CCC#CCN(C)C | CCC=CCN(C)C | -1.710 |
| nitro | CCC#CC[N+](=O)[O-] | CCC=CC[N+](=O)[O-] | -1.853 |
| tert-butyl | CCC#CCC(C)(C)C | CCC=CCC(C)(C)C | -1.627 |
| benzyl | CCC#CCCc1ccccc1 | CCC=CCCc1ccccc1 | -1.676 |
| vinyl | C=CCC#CCC | C=CCC=CCC | -1.675 |
| H | CC#CCC | CC=CCC | -1.660 |
| mercapto | CCC#CCS | CCC=CCS | -1.778 |